Computed isomers (gas phase, 298.15 K, ±0.6 kcal/mol)

C7H4F3NO2

isomer: ΔH relative to the lowest isomer listed (kcal/mol)
- C#CCc1cc(OC(F)(F)F)no1: 88.5
- CC#Cc1cc(OC(F)(F)F)on1: 85.8
- O=Cc1ccc(OC(F)(F)F)cn1: 21.3
- O=Cc1cccnc1OC(F)(F)F: 17.4
- O=C(O)c1ccnc(C(F)(F)F)c1: 0.0

C11H11FO2S

- Fc1ccc(COC(=S)C[C@@H]2CO2)cc1: 42.7
- CC(=O)CC(=S)OCc1ccc(F)cc1: 13.4
- CC(=O)CSC(=O)Cc1ccc(F)cc1: 0.0

C8H15F2NO2

- CO[C@@H]1CCCC[C@@]1(NO)C(F)F: 28.9
- FC(F)OCC[C@@H]1CCCNCO1: 0.0